**Computed binding of pairs of molecules (gas phase, best geometry found, against the relaxed molecules far apart, ±0.4 kJ/mol)**

| pair | energy gained on contact (kJ/mol) |
| --- | --- |
| Nc1ccccc1 (aniline) with NN (hydrazine) | 28 |